Calculated vibrations of Brc1cscc1Br, C4H2Br2S (gas phase, harmonic)

Harmonic vibrations (cm^-1): 111, 151, 215, 252, 364, 377, 465, 618, 663, 713, 803, 870, 873, 929, 1138, 1180, 1365, 1434, 1525, 3263, 3264
Zero-point energy: 29.4 kcal/mol
Entropy at 298.15 K (vibrations below 60 cm^-1 counted as 60): 361.5 J/(mol K)
Rotational constants (GHz): 0.939, 0.923, 0.466